**Calculated isomers (gas phase, 298.15 K)**

C4H5N3 (±0.3 kcal/mol)

isomer: enthalpy above the lowest of these (kcal/mol)
- C=Cn1cncn1: 0.0
- C=Cn1cnnc1: 8.2
- C=Cc1cn[nH]n1: 8.5
- Cc1cnnnc1: 21.5
- C1Cc2[nH]nnc21: 45.3

C8H12N2O2 (±0.5 kcal/mol)

- COC(=O)c1cc(C(C)C)n[nH]1: 0.0
- CC(=O)Oc1cc(C(C)C)[nH]n1: 2.1
- CC(C)(C)c1cc(C(N)=O)no1: 8.5
- CC(=O)Nc1cc(C(C)C)no1: 14.3
- CC(=O)Cc1cc(N(C)C)on1: 36.7

C7H15NO2S (±0.2 kcal/mol)

- N[C@]1(CO)C[C@@H](CCO)CS1: 0.0
- N[C@]1(CO)C[C@H](CCO)CS1: 0.5

C15H24F3N3O3 (±0.3 kcal/mol)

- NC[C@H]1C[C@H](/N=C/[C@H]2CCC[C@@H]([N+](=O)[O-])C2)CC[C@H]1OC(F)(F)F: 0.0
- NC[C@H]1C[C@H](/N=C\[C@H]2CCC[C@@H]([N+](=O)[O-])C2)CC[C@@H]1OC(F)(F)F: 6.9
- NC[C@H]1C[C@H](/N=C\[C@@H]2CCC[C@@H]([N+](=O)[O-])C2)CC[C@H]1OC(F)(F)F: 8.0
- NC[C@H]1C[C@H](/N=C\[C@@H]2CCC[C@H]([N+](=O)[O-])C2)CC[C@@H]1OC(F)(F)F: 8.5

C8H12ClN (±0.2 kcal/mol)

- N#CC[C@H]1CC[C@H](CCl)C1: 0.0
- N#CC[C@H]1CC[C@@H](CCl)C1: 0.3

C12H24N2 (±0.2 kcal/mol)

- CN[C@H]1CN[C@H](C(C)C)[C@@H]2CCC[C@@H]21: 0.0
- CN[C@H]1CN[C@@H](C(C)C)[C@H]2CCC[C@H]21: 1.8
- CN[C@H]1CN[C@H](C(C)C)[C@@H]2CCC[C@H]21: 4.7
- CN[C@H]1CN[C@@H](C(C)C)[C@H]2CCC[C@@H]21: 4.9

C7H11F2N (±0.2 kcal/mol)

- N[C@H]1CCC=C[C@@H]1C(F)F: 0.0
- N[C@H]1CCC=C[C@H]1C(F)F: 0.8

C14H19N3O2 (±0.3 kcal/mol)

- O=C(Nc1ncccn1)[C@H]1CC[C@@H]2CCOC[C@H]2C1: 0.0
- O=C(Nc1ncccn1)[C@H]1CC[C@H]2CCOC[C@@H]2C1: 5.9
- O=C(Nc1ncccn1)[C@H]1CC[C@@H]2CCOC[C@@H]2C1: 7.4
- O=C(Nc1ncccn1)[C@H]1CC[C@H]2CCOC[C@H]2C1: 7.8